Computed tautomers (isolated molecules, 298.15 K, from a machine-learned potential, ±0.03 eV)

{"tautomer_a": "COC(=O)C1CCCC(S(C)(=O)=O)C1", "tautomer_b": "COC(O)=C1CCCC(S(C)(=O)=O)C1", "delta_h_a_to_b_ev": 1.205, "delta_g_a_to_b_ev": 1.167, "b_at_equilibrium": "<1"}